Bond dissociation enthalpies (calculated, isolated molecules, 298.15 K, some bonds left out, from a machine-learned potential, ±2 kJ/mol):

**COC(NC(=O)c1ccccc1)OC**

bond: radicals formed, bond dissociation enthalpy (kJ/mol)
- C-O: [CH3] + COC([O])NC(=O)c1ccccc1, 366
- C-O: C[O] + CO[CH]NC(=O)c1ccccc1, 369
- C-N: CO[CH]OC + [NH]C(=O)c1ccccc1, 406
- C-H: [CH2]OC(NC(=O)c1ccccc1)OC + [H], 407
- C-N: COC([NH])OC + O=[C]c1ccccc1, 407
- C-H: CO[C](NC(=O)c1ccccc1)OC + [H], 408
- C-C: COC(N[C]=O)OC + [c]1ccccc1, 423
- N-H: COC([N]C(=O)c1ccccc1)OC + [H], 455
- C-H: COC(NC(=O)c1[c]cccc1)OC + [H], 464
- C-H: COC(NC(=O)c1c[c]ccc1)OC + [H], 472
- C-H: COC(NC(=O)c1cc[c]cc1)OC + [H], 472

**O=[N+]([O-])c1ccc(C2CCCCC2)cc1**

- C-N: O=[N+][O-] + [c]1ccc(C2CCCCC2)cc1, 312
- C-H: O=[N+]([O-])c1ccc([C]2CCCCC2)cc1 + [H], 364
- C-H: O=[N+]([O-])c1ccc(C2[CH]CCCC2)cc1 + [H], 414
- C-H: O=[N+]([O-])c1ccc(C2C[CH]CCC2)cc1 + [H], 414
- C-H: O=[N+]([O-])c1ccc(C2CC[CH]CC2)cc1 + [H], 415
- C-C: O=[N+]([O-])c1cc[c]cc1 + [CH]1CCCCC1, 433
- C-H: O=[N+]([O-])c1c[c]c(C2CCCCC2)cc1 + [H], 474
- C-H: O=[N+]([O-])c1[c]cc(C2CCCCC2)cc1 + [H], 482

**N#CCON=O**

- N-O: N#CC[O] + [N]=O, 172
- C-O: [CH2]C#N + [O]N=O, 195
- C-C: [C]#N + [CH2]ON=O, 469

**CSc1ccc2ccc(C(C)C)cc2n1**

- C-S: [CH3] + CC(C)c1ccc2ccc([S])nc2c1, 313
- C-C: C[CH]c1ccc2ccc(SC)nc2c1 + [CH3], 319
- C-S: C[S] + CC(C)c1ccc2cc[c]nc2c1, 354
- C-H: CSc1ccc2ccc([C](C)C)cc2n1 + [H], 361
- C-H: [CH2]Sc1ccc2ccc(C(C)C)cc2n1 + [H], 396
- C-C: CSc1ccc2cc[c]cc2n1 + C[CH]C, 423
- C-H: [CH2]C(C)c1ccc2ccc(SC)nc2c1 + [H], 425
- C-H: CSc1ccc2c[c]c(C(C)C)cc2n1 + [H], 470
- C-H: CSc1c[c]c2ccc(C(C)C)cc2n1 + [H], 470
- C-H: CSc1ccc2[c]cc(C(C)C)cc2n1 + [H], 471
- C-H: CSc1[c]cc2ccc(C(C)C)cc2n1 + [H], 475
- C-H: CSc1ccc2ccc(C(C)C)[c]c2n1 + [H], 479

**C=C=CC1CC1**

- C-H: C=C=[C]C1CC1 + [H], 366
- C-H: [CH]=C=CC1CC1 + [H], 368
- C-C: [CH]=C=C + [CH]1CC1, 373
- C-H: C=C=C[C]1CC1 + [H], 409
- C-H: C=C=CC1[CH]C1 + [H], 454

**COC(=O)c1cc(OC(C(C)=O)C(F)F)nc(C#CC(F)F)c1C**

- C-O: COC(=O)c1cc([O])nc(C#CC(F)F)c1C + CC(=O)[CH]C(F)F, 288
- C-C: COC(=O)c1cc(O[CH]C(F)F)nc(C#CC(F)F)c1C + C[C]=O, 337
- C-C: COC(=O)c1cc(O[CH]C(C)=O)nc(C#CC(F)F)c1C + F[CH]F, 342
- C-C: COC(=O)c1cc(OC([C]=O)C(F)F)nc(C#CC(F)F)c1C + [CH3], 369
- C-O: [CH3] + CC(=O)C(Oc1cc(C([O])=O)c(C)c(C#CC(F)F)n1)C(F)F, 371
- C-H: [CH2]c1c(C(=O)OC)cc(OC(C(C)=O)C(F)F)nc1C#CC(F)F + [H], 372
- C-H: COC(=O)c1cc(OC(C(C)=O)C(F)F)nc(C#C[C](F)F)c1C + [H], 381
- C-H: COC(=O)c1cc(O[C](C(C)=O)C(F)F)nc(C#CC(F)F)c1C + [H], 390
- C-H: [CH2]C(=O)C(Oc1cc(C(=O)OC)c(C)c(C#CC(F)F)n1)C(F)F + [H], 406
- C-H: [CH2]OC(=O)c1cc(OC(C(C)=O)C(F)F)nc(C#CC(F)F)c1C + [H], 415
- C-O: C[O] + CC(=O)C(Oc1cc([C]=O)c(C)c(C#CC(F)F)n1)C(F)F, 418
- C-H: COC(=O)c1cc(OC([C](F)F)C(C)=O)nc(C#CC(F)F)c1C + [H], 431
- C-F: COC(=O)c1cc(OC(C(C)=O)C(F)F)nc(C#C[CH]F)c1C + [F], 432
- C-C: CO[C]=O + CC(=O)C(Oc1c[c]c(C)c(C#CC(F)F)n1)C(F)F, 433
- C-O: COC(=O)c1c[c]nc(C#CC(F)F)c1C + CC(=O)C([O])C(F)F, 438
- C-C: COC(=O)c1[c]c(C#CC(F)F)nc(OC(C(C)=O)C(F)F)c1 + [CH3], 442
- C-H: COC(=O)c1[c]c(OC(C(C)=O)C(F)F)nc(C#CC(F)F)c1C + [H], 485
- C-F: COC(=O)c1cc(OC([CH]F)C(C)=O)nc(C#CC(F)F)c1C + [F], 502
- C-C: [C]#Cc1nc(OC(C(C)=O)C(F)F)cc(C(=O)OC)c1C + F[CH]F, 508
- C-C: COC(=O)c1cc(OC(C(C)=O)C(F)F)n[c]c1C + [C]#CC(F)F, 568

**CSN1CC(Cc2ccccc2)CC1=O**

- C-S: [CH3] + O=C1CC(Cc2ccccc2)CN1[S], 268
- N-S: C[S] + O=C1CC(Cc2ccccc2)C[N]1, 304
- C-C: CSN1C[CH]CC1=O + [CH2]c1ccccc1, 321
- C-H: CSN1CC([CH]c2ccccc2)CC1=O + [H], 373
- C-H: CSN1[CH]C(Cc2ccccc2)CC1=O + [H], 393
- C-H: CSN1CC(Cc2ccccc2)[CH]C1=O + [H], 399
- C-H: [CH2]SN1CC(Cc2ccccc2)CC1=O + [H], 399
- C-H: CSN1C[C](Cc2ccccc2)CC1=O + [H], 405
- C-C: [CH2]C1CC(=O)N(SC)C1 + [c]1ccccc1, 433
- C-H: CSN1CC(Cc2[c]cccc2)CC1=O + [H], 471
- C-H: CSN1CC(Cc2c[c]ccc2)CC1=O + [H], 471
- C-H: CSN1CC(Cc2cc[c]cc2)CC1=O + [H], 473

**Cc1nc(-c2ccccc2)c[nH]1**

- N-H: CC1=NC(c2ccccc2)=C[N]1 + [H], 368
- C-H: [CH2]c1nc(-c2ccccc2)c[nH]1 + [H], 375
- C-C: [CH3] + [c]1nc(-c2ccccc2)c[nH]1, 460
- C-H: Cc1nc(-c2[c]cccc2)c[nH]1 + [H], 468
- C-H: Cc1nc(-c2c[c]ccc2)c[nH]1 + [H], 470
- C-H: Cc1nc(-c2cc[c]cc2)c[nH]1 + [H], 472
- C-H: Cc1nc(-c2ccccc2)[c][nH]1 + [H], 501
- C-C: Cc1n[c]c[nH]1 + [c]1ccccc1, 522